Tautomers (computed, isolated molecules, 298.15 K, ±0.04 eV):

tautomer A	tautomer B	ΔH (A to B) (eV)	ΔG (A to B) (eV)	B at equilibrium (%)
COC(=O)C(C(C)=O)C(=O)N(c1cc2ncccc2cn1)C(F)F	C=C(O)C(C(=O)OC)=C(O)N(c1cc2ncccc2cn1)C(F)F	0.862	0.899	<1
COC(=O)C(C(C)=O)C(=O)N(c1cc2ncccc2cn1)C(F)F	C=C(O)C(C(=O)N(c1cc2ncccc2cn1)C(F)F)=C(O)OC	0.954	1.008	<1
COC(=O)C(C(C)=O)C(=O)N(c1cc2ncccc2cn1)C(F)F	COC(=O)C(C(=O)N(c1cc2ncccc2cn1)C(F)F)=C(C)O	-0.252	-0.249	>99
COC(=O)C(C(C)=O)C(Oc1cccnn1)C(=O)O	C=C(O)C(C(=O)OC)C(Oc1cccnn1)=C(O)O	1.492	1.518	<1
COC(=O)C(C(C)=O)C(Oc1cccnn1)C(=O)O	C=C(O)C(C(=O)OC)C(Oc1cccnn1)C(=O)O	0.582	0.591	<1